Calculated geometry of O=S(=O)(c1ccccc1)[C@@]12O[C@H]3CCCC[C@@H]3C[C@@H]1NCS2, C16H21NO3S2 (gas phase, Å, at the energy minimum):

43
O=S(=O)(c1ccccc1)[C@@]12O[C@H]3CCCC[C@@H]3C[C@@H]1NCS2 C16H21NO3S2
C -0.27 -3.45 -1.76
H -3.00 0.95 0.06
H 2.48 -1.93 -3.23
H 3.00 0.31 -2.03
H 3.20 1.94 2.20
C 0.70 -3.12 -2.89
H 2.87 -0.53 -0.50
O -0.36 -0.08 -0.18
C -1.82 1.97 1.52
C -2.67 2.02 3.76
C -0.85 -2.18 -1.15
C -3.77 1.28 3.35
C 0.26 -1.26 -0.69
C 1.80 -2.18 -2.41
H 0.26 -4.01 -0.99
O -1.18 2.54 -0.93
H -0.81 2.94 3.14
C -2.92 1.23 1.09
S 1.22 0.55 1.92
C -3.90 0.89 2.02
H 3.56 0.44 1.31
C 2.86 1.27 1.42
C 0.50 0.91 0.29
H -4.54 1.02 4.06
H 2.32 2.90 0.38
H 1.13 -4.03 -3.30
H -4.76 0.32 1.70
H -1.08 -4.08 -2.12
H -2.57 2.33 4.79
H 2.41 -2.70 -1.65
H 0.65 -0.38 -2.57
C 1.23 -0.91 -1.81
H 0.82 -1.73 0.13
H -1.50 -2.40 -0.31
C -1.68 2.37 2.85
S -0.58 2.39 0.36
H -1.44 -1.64 -1.89
H 1.35 1.94 -1.43
C 1.71 1.27 -0.63
O 0.22 3.46 0.90
C 2.30 0.01 -1.25
N 2.69 1.98 0.17
H 0.15 -2.63 -3.71

Rotational constants (GHz): 0.393, 0.204, 0.163